Reaction thermochemistry, computed (gas phase, 298.15 K, machine-learned potential, ±0.6 kcal/mol):

reaction: type | reaction enthalpy (kcal/mol)
CON(C(=O)O)C1CO1 + chlorine, ClCl ⇌ CON(C(=O)O)C1OC1Cl + hydrogen chloride, Cl: chlorination of a saturated carbon | -28.7
CON(C(=O)O)C1CO1 + water, O ⇌ CONC1CO1 + O=C(O)O: hydrolysis of the C(=O)-N bond | 1.8
CON(C(=O)O)C1CO1 + methylamine, CN ⇌ CNC(=O)N(OC)C1CO1 + water, O: condensation of the acid with methylamine | -9.4
CON(C(=O)O)C1CO1 + methanol, CO ⇌ COC(=O)N(OC)C1CO1 + water, O: esterification with methanol | -4.1
O=C(O)Cc1cnco1 + chlorine, ClCl ⇌ O=C(O)Cc1cnc(Cl)o1 + hydrogen chloride, Cl: chlorination of the aromatic ring | -25.8
O=C(O)Cc1cnco1 + methanol, CO ⇌ COC(=O)Cc1cnco1 + water, O: esterification with methanol | -5.1
O=C(O)Cc1cnco1 + chlorine, ClCl ⇌ O=C(O)Cc1ocnc1Cl + hydrogen chloride, Cl: chlorination of the aromatic ring | -27.0
O=C(O)Cc1cnco1 ⇌ Cc1cnco1 + carbon dioxide, O=C=O: loss of carbon dioxide | -9.8
C#CCCC(=O)S + chlorine, ClCl ⇌ C#CC(Cl)CC(=O)S + hydrogen chloride, Cl: chlorination of a saturated carbon | -25.5
C#CCCC(=O)S + methane, C ⇌ C#CCCC + O=CS: exchange of groups with methane | 9.6
C#CCCC(=O)S + chlorine, ClCl ⇌ C#CCC(Cl)C(=O)S + hydrogen chloride, Cl: chlorination of a saturated carbon | -25.4
C#CCCC(=O)S + hydrogen, [H][H] ⇌ C=CCCC(=O)S: hydrogenation of the C#C bond to C=C | -40.3
CCC1CN1C1CC1 + hydrogen, [H][H] ⇌ CCCN1CC1CC: opening of the three-membered ring with hydrogen | -36.7
CCC1CN1C1CC1 + hydrogen, [H][H] ⇌ CCC1CN1C(C)C: opening of the three-membered ring with hydrogen | -40.4
CCC1CN1C1CC1 + chlorine, ClCl ⇌ CC(Cl)C1CN1C1CC1 + hydrogen chloride, Cl: chlorination of a saturated carbon | -31.7
CCC1CN1C1CC1 + chlorine, ClCl ⇌ CCC1C(Cl)N1C1CC1 + hydrogen chloride, Cl: chlorination of a saturated carbon | -29.9
O=P(O)(O)OC=CBr + water, O ⇌ O=P(O)(O)OC(O)CBr: addition of water to the C=C bond | -21.6
O=P(O)(O)OC=CBr + hydrogen chloride, Cl ⇌ O=P(O)(O)OCC(Cl)Br: addition of hydrogen chloride to the C=C bond | -13.0
O=P(O)(O)OC=CBr + hydrogen bromide, Br ⇌ O=P(O)(O)OCC(Br)Br: addition of hydrogen bromide to the C=C bond | -15.2
O=P(O)(O)OC=CBr + hydrogen bromide, Br ⇌ O=P(O)(O)OC(Br)CBr: addition of hydrogen bromide to the C=C bond | -19.5
COCCPF + methane, C ⇌ CCPF + dimethyl ether, COC: exchange of groups with methane | 5.5
COCCPF + chlorine, ClCl ⇌ COCC(Cl)PF + hydrogen chloride, Cl: chlorination of a saturated carbon | -27.0
COCCPF + chlorine, ClCl ⇌ COC(Cl)CPF + hydrogen chloride, Cl: chlorination of a saturated carbon | -34.5
COCCPF + methane, C ⇌ CCOC + CPF: exchange of groups with methane | 1.5